## Bond dissociation enthalpies (computed, gas phase, 298.15 K, ±0.5 kcal/mol)

### O=C(c1ccccc1)C1CCCCCN1

bond	radicals formed	bond dissociation enthalpy (kcal/mol)
C-H	O=C(c1cc[c]cc1)C1CCCCCN1 + [H]	112.8
C-H	O=C(c1c[c]ccc1)C1CCCCCN1 + [H]	111.9
C-H	O=C(c1[c]cccc1)C1CCCCCN1 + [H]	110.5
C-H	O=C(c1ccccc1)C1C[CH]CCCN1 + [H]	98.0
C-H	O=C(c1ccccc1)C1CCC[CH]CN1 + [H]	97.3
C-H	O=C(c1ccccc1)C1CC[CH]CCN1 + [H]	97.3
C-H	O=C(c1ccccc1)C1[CH]CCCCN1 + [H]	96.1
C-C	O=[C]C1CCCCCN1 + [c]1ccccc1	96.0
N-H	O=C(c1ccccc1)C1CCCCC[N]1 + [H]	93.6
C-H	O=C(c1ccccc1)C1CCCC[CH]N1 + [H]	88.7
C-C	O=[C]c1ccccc1 + [CH]1CCCCCN1	74.1
C-H	O=C([C]1CCCCCN1)c1ccccc1 + [H]	73.7

### COC[SiH2]Cc1ccc(C)cc1

bond	radicals formed	bond dissociation enthalpy (kcal/mol)
C-H	COC[SiH2]Cc1[c]cc(C)cc1 + [H]	113.0
C-H	COC[SiH2]Cc1c[c]c(C)cc1 + [H]	112.2
C-C	COC[SiH2]Cc1cc[c]cc1 + [CH3]	103.3
C-C	[CH2][SiH2]COC + Cc1cc[c]cc1	103.0
C-H	[CH2]OC[SiH2]Cc1ccc(C)cc1 + [H]	96.4
Si-H	COC[SiH]Cc1ccc(C)cc1 + [H]	92.9
C-H	CO[CH][SiH2]Cc1ccc(C)cc1 + [H]	90.6
C-H	[CH2]c1ccc(C[SiH2]COC)cc1 + [H]	89.0
C-H	COC[SiH2][CH]c1ccc(C)cc1 + [H]	88.9
C-Si	[CH2]OC + Cc1ccc(C[SiH2])cc1	81.7
C-O	C[O] + [CH2][SiH2]Cc1ccc(C)cc1	80.0
C-Si	COC[SiH2] + [CH2]c1ccc(C)cc1	78.5
C-O	[CH3] + Cc1ccc(C[SiH2]C[O])cc1	75.6

### C[Si](C)(C)C(O)CO

bond	radicals formed	bond dissociation enthalpy (kcal/mol)
O-H	C[Si](C)(C)C(O)C[O] + [H]	105.2
C-H	[CH2][Si](C)(C)C(O)CO + [H]	101.0
O-H	C[Si](C)(C)C([O])CO + [H]	94.0
C-O	[CH2]C(O)[Si](C)(C)C + [OH]	93.1
C-Si	[CH3] + C[Si](C)C(O)CO	92.9
C-H	C[Si](C)(C)C(O)[CH]O + [H]	92.8
C-O	C[Si](C)(C)[CH]CO + [OH]	90.9
C-H	C[Si](C)(C)[C](O)CO + [H]	88.4
C-Si	C[Si](C)C + O[CH]CO	81.7
C-C	C[Si](C)(C)[CH]O + [CH2]O	79.5

### CC(=O)CSCCl

bond	radicals formed	bond dissociation enthalpy (kcal/mol)
C-H	[CH2]C(=O)CSCCl + [H]	96.3
C-H	CC(=O)CS[CH]Cl + [H]	94.9
C-H	CC(=O)[CH]SCCl + [H]	86.8
C-C	[CH3] + O=[C]CSCCl	85.0
C-C	C[C]=O + [CH2]SCCl	77.4
C-Cl	[CH2]SCC(C)=O + [Cl]	76.5
C-S	CC(=O)C[S] + [CH2]Cl	72.8
C-S	[CH2]C(C)=O + [S]CCl	69.7

### FC(F)CPc1cccs1

bond	radicals formed	bond dissociation enthalpy (kcal/mol)
C-F	[F] + F[CH]CPc1cccs1	119.8
C-H	FC(F)CPc1cc[c]s1 + [H]	117.0
C-H	FC(F)CPc1c[c]cs1 + [H]	115.6
C-H	FC(F)CPc1[c]ccs1 + [H]	115.3
C-H	F[C](F)CPc1cccs1 + [H]	101.0
C-H	FC(F)[CH]Pc1cccs1 + [H]	97.8
C-P	FC(F)C[PH] + [c]1cccs1	92.8
C-C	F[CH]F + [CH2]Pc1cccs1	90.8
P-H	FC(F)C[P]c1cccs1 + [H]	76.6
C-P	[CH2]C(F)F + [PH]c1cccs1	68.5

### CCCNC(=O)OCC(C)C

bond	radicals formed	bond dissociation enthalpy (kcal/mol)
N-H	CCC[N]C(=O)OCC(C)C + [H]	107.2
C-H	[CH2]C(C)COC(=O)NCCC + [H]	101.8
C-H	[CH2]CCNC(=O)OCC(C)C + [H]	101.7
C-N	CCC[NH] + CC(C)CO[C]=O	101.4
C-H	C[CH]CNC(=O)OCC(C)C + [H]	99.7
C-O	CCCN[C]=O + CC(C)C[O]	99.2
C-H	CCCNC(=O)O[CH]C(C)C + [H]	98.3
C-H	CCCNC(=O)OC[C](C)C + [H]	97.0
C-N	[CH2]CC + CC(C)COC([NH])=O	96.3
C-H	CC[CH]NC(=O)OCC(C)C + [H]	94.0
C-C	[CH3] + [CH2]CNC(=O)OCC(C)C	90.5
C-O	CCCNC([O])=O + [CH2]C(C)C	89.8
C-C	C[CH]COC(=O)NCCC + [CH3]	89.4
C-C	[CH2]OC(=O)NCCC + C[CH]C	88.2
C-C	[CH2]C + [CH2]NC(=O)OCC(C)C	83.1

### OCCc1cncnc1Oc1cnc2cccc(C(F)F)c2c1

bond	radicals formed	bond dissociation enthalpy (kcal/mol)
C-H	OCCc1cncnc1Oc1cnc2[c]ccc(C(F)F)c2c1 + [H]	115.2
C-H	OCCc1cncnc1Oc1cnc2c[c]cc(C(F)F)c2c1 + [H]	113.5
C-H	OCCc1cncnc1Oc1cnc2cc[c]c(C(F)F)c2c1 + [H]	113.4
C-H	OCCc1cncnc1Oc1[c]c2c(C(F)F)cccc2nc1 + [H]	112.4
C-H	OCCc1cn[c]nc1Oc1cnc2cccc(C(F)F)c2c1 + [H]	109.3
C-H	OCCc1[c]ncnc1Oc1cnc2cccc(C(F)F)c2c1 + [H]	108.2
C-F	OCCc1cncnc1Oc1cnc2cccc([CH]F)c2c1 + [F]	108.2
C-C	[CH2]CO + FC(F)c1cccc2ncc(Oc3[c]cncn3)cc12	107.6
C-H	OCCc1cncnc1Oc1[c]nc2cccc(C(F)F)c2c1 + [H]	106.6
C-C	OCCc1cncnc1Oc1cnc2ccc[c]c2c1 + F[CH]F	105.6
O-H	[O]CCc1cncnc1Oc1cnc2cccc(C(F)F)c2c1 + [H]	105.2
C-H	O[CH]Cc1cncnc1Oc1cnc2cccc(C(F)F)c2c1 + [H]	95.2
C-O	[OH] + [CH2]Cc1cncnc1Oc1cnc2cccc(C(F)F)c2c1	95.2
C-H	OCCc1cncnc1Oc1cnc2cccc([C](F)F)c2c1 + [H]	93.5
C-H	OC[CH]c1cncnc1Oc1cnc2cccc(C(F)F)c2c1 + [H]	91.5
C-O	[O]c1ncncc1CCO + FC(F)c1cccc2nc[c]cc12	90.8
C-O	OCCc1[c]ncnc1 + [O]c1cnc2cccc(C(F)F)c2c1	82.1
C-C	[CH2]O + [CH2]c1cncnc1Oc1cnc2cccc(C(F)F)c2c1	75.4

### C=CCSC=CC#N

bond	radicals formed	bond dissociation enthalpy (kcal/mol)
C-C	[CH]=CSCC=C + [C]#N	133.2
C-H	[CH]=CCSC=CC#N + [H]	111.5
C-H	C=[C]CSC=CC#N + [H]	108.1
C-H	C=CCSC=[C]C#N + [H]	107.1
C-H	C=CCS[C]=CC#N + [H]	106.2
C-C	[CH]=C + [CH2]SC=CC#N	95.1
C-S	C=CC[S] + [CH]=CC#N	90.6
C-H	C=C[CH]SC=CC#N + [H]	83.6
C-S	[CH2]C=C + N#CC=C[S]	56.3